## Enthalpies of homolysis, calculated (isolated molecules, 298.15 K, ±0.6 kcal/mol)

### CCCCc1cccc(NC(C)=O)c1

bond: radicals formed | enthalpy of homolysis (kcal/mol)
- C-C: methyl radical, [CH3] + [CH2]CCc1cccc(NC(C)=O)c1 | 89.6
- C-C: ethyl radical, [CH2]C + [CH2]Cc1cccc(NC(C)=O)c1 | 89.2
- C-C: [CH2]CC + [CH2]c1cccc(NC(C)=O)c1 | 77.5
- C-C: [CH2]CCC + CC(=O)Nc1c[c]ccc1 | 103.0
- C-N: CCCCc1c[c]ccc1 + CC([NH])=O | 109.7
- C-N: CCCCc1cccc([NH])c1 + acetyl radical, C[C]=O | 82.9
- C-C: CCCCc1cccc(N[C]=O)c1 + methyl radical, [CH3] | 87.6
- C-H: [CH2]CCCc1cccc(NC(C)=O)c1 + hydrogen atom, [H] | 101.1
- C-H: C[CH]CCc1cccc(NC(C)=O)c1 + hydrogen atom, [H] | 98.7
- C-H: CC[CH]Cc1cccc(NC(C)=O)c1 + hydrogen atom, [H] | 99.4
- C-H: CCC[CH]c1cccc(NC(C)=O)c1 + hydrogen atom, [H] | 88.5
- C-H: CCCCc1[c]ccc(NC(C)=O)c1 + hydrogen atom, [H] | 113.3
- C-H: CCCCc1c[c]cc(NC(C)=O)c1 + hydrogen atom, [H] | 112.6
- C-H: CCCCc1cc[c]c(NC(C)=O)c1 + hydrogen atom, [H] | 113.2
- N-H: CCCCc1cccc([N]C(C)=O)c1 + hydrogen atom, [H] | 96.0
- C-H: [CH2]C(=O)Nc1cccc(CCCC)c1 + hydrogen atom, [H] | 98.1
- C-H: CCCCc1[c]c(NC(C)=O)ccc1 + hydrogen atom, [H] | 113.0

### CCCCc1cccc(O)c1

- C-C: methyl radical, [CH3] + [CH2]CCc1cccc(O)c1 | 89.5
- C-C: ethyl radical, [CH2]C + [CH2]Cc1cccc(O)c1 | 89.0
- C-C: [CH2]CC + [CH2]c1cccc(O)c1 | 77.2
- C-C: [CH2]CCC + Oc1c[c]ccc1 | 102.8
- C-O: CCCCc1c[c]ccc1 + hydroxyl radical, [OH] | 111.3
- C-H: [CH2]CCCc1cccc(O)c1 + hydrogen atom, [H] | 101.4
- C-H: C[CH]CCc1cccc(O)c1 + hydrogen atom, [H] | 98.7
- C-H: CC[CH]Cc1cccc(O)c1 + hydrogen atom, [H] | 99.3
- C-H: CCC[CH]c1cccc(O)c1 + hydrogen atom, [H] | 88.0
- C-H: CCCCc1[c]ccc(O)c1 + hydrogen atom, [H] | 113.5
- C-H: CCCCc1c[c]cc(O)c1 + hydrogen atom, [H] | 112.5
- C-H: CCCCc1cc[c]c(O)c1 + hydrogen atom, [H] | 113.5
- O-H: CCCCc1cccc([O])c1 + hydrogen atom, [H] | 87.2
- C-H: CCCCc1[c]c(O)ccc1 + hydrogen atom, [H] | 113.2

### CCCCc1cccc(OC(C)=O)c1

- C-C: methyl radical, [CH3] + [CH2]CCc1cccc(OC(C)=O)c1 | 89.4
- C-C: ethyl radical, [CH2]C + [CH2]Cc1cccc(OC(C)=O)c1 | 89.2
- C-C: [CH2]CC + [CH2]c1cccc(OC(C)=O)c1 | 77.6
- C-C: [CH2]CCC + CC(=O)Oc1c[c]ccc1 | 103.4
- C-O: CCCCc1c[c]ccc1 + CC([O])=O | 100.1
- C-O: CCCCc1cccc([O])c1 + acetyl radical, C[C]=O | 76.0
- C-C: CCCCc1cccc(O[C]=O)c1 + methyl radical, [CH3] | 93.8
- C-H: [CH2]CCCc1cccc(OC(C)=O)c1 + hydrogen atom, [H] | 100.6
- C-H: C[CH]CCc1cccc(OC(C)=O)c1 + hydrogen atom, [H] | 99.1
- C-H: CC[CH]Cc1cccc(OC(C)=O)c1 + hydrogen atom, [H] | 99.0
- C-H: CCC[CH]c1cccc(OC(C)=O)c1 + hydrogen atom, [H] | 88.4
- C-H: CCCCc1[c]ccc(OC(C)=O)c1 + hydrogen atom, [H] | 113.1
- C-H: CCCCc1c[c]cc(OC(C)=O)c1 + hydrogen atom, [H] | 112.8
- C-H: CCCCc1cc[c]c(OC(C)=O)c1 + hydrogen atom, [H] | 114.9
- C-H: [CH2]C(=O)Oc1cccc(CCCC)c1 + hydrogen atom, [H] | 98.8
- C-H: CCCCc1[c]c(OC(C)=O)ccc1 + hydrogen atom, [H] | 113.3